# Enthalpies of homolysis (computed, gas phase, 298.15 K, some bonds left out, from a machine-learned potential, ±0.5 kcal/mol)

## OCc1ccc(Cl)o1

bond: radicals formed; enthalpy of homolysis (kcal/mol)
- C-O: hydroxyl radical, [OH] + [CH2]c1ccc(Cl)o1; 77.2
- C-C: [CH2]O + Clc1cc[c]o1; 108.6
- C-Cl: OCc1cc[c]o1 + chlorine atom, [Cl]; 101.1
- O-H: [O]Cc1ccc(Cl)o1 + hydrogen atom, [H]; 106.3
- C-H: O[CH]c1ccc(Cl)o1 + hydrogen atom, [H]; 80.9
- C-H: OCc1[c]cc(Cl)o1 + hydrogen atom, [H]; 120.1
- C-H: OCc1c[c]c(Cl)o1 + hydrogen atom, [H]; 121.2

## ONc1nnoc1Br

- C-N: [NH]O + Brc1[c]nno1; 92.1
- O-H: [O]Nc1nnoc1Br + hydrogen atom, [H]; 76.1
- N-H: O[N]c1nnoc1Br + hydrogen atom, [H]; 76.9

## FC(F)CCBr

- C-F: fluorine atom, [F] + F[CH]CCBr; 121.4
- C-C: F[CH]F + [CH2]CBr; 93.2
- C-C: [CH2]C(F)F + [CH2]Br; 91.7
- C-Br: [CH2]CC(F)F + bromine atom, [Br]; 70.5
- C-H: F[C](F)CCBr + hydrogen atom, [H]; 102.0
- C-H: FC(F)[CH]CBr + hydrogen atom, [H]; 99.8
- C-H: FC(F)C[CH]Br + hydrogen atom, [H]; 99.1

## COC(=O)CN=CCF

- C-O: methyl radical, [CH3] + [O]C(=O)CN=CCF; 88.6
- C-O: methoxy radical, C[O] + O=[C]CN=CCF; 100.2
- C-C: CO[C]=O + [CH2]N=CCF; 79.3
- C-N: [CH2]C(=O)OC + [N]=CCF; 70.3
- C-C: [CH]=NCC(=O)OC + [CH2]F; 90.7
- C-F: [CH2]C=NCC(=O)OC + fluorine atom, [F]; 99.6
- C-H: [CH2]OC(=O)CN=CCF + hydrogen atom, [H]; 99.7
- C-H: COC(=O)[CH]N=CCF + hydrogen atom, [H]; 85.5
- C-H: COC(=O)CN=[C]CF + hydrogen atom, [H]; 98.1
- C-H: COC(=O)CN=C[CH]F + hydrogen atom, [H]; 87.6

## NC(=O)NC1CCC1

- C-N: amino radical, [NH2] + O=[C]NC1CCC1; 95.7
- C-N: N[C]=O + [NH]C1CCC1; 93.1
- C-N: [NH]C(N)=O + [CH]1CCC1; 93.4
- N-H: [NH]C(=O)NC1CCC1 + hydrogen atom, [H]; 106.5
- N-H: NC(=O)[N]C1CCC1 + hydrogen atom, [H]; 101.3
- C-H: NC(=O)N[C]1CCC1 + hydrogen atom, [H]; 93.8
- C-H: NC(=O)NC1[CH]CC1 + hydrogen atom, [H]; 100.3
- C-H: NC(=O)NC1C[CH]C1 + hydrogen atom, [H]; 100.4

## CN=CCCCl

- C-N: methyl radical, [CH3] + [N]=CCCCl; 74.0
- C-C: [CH]=NC + [CH2]CCl; 88.6
- C-C: [CH2]C=NC + [CH2]Cl; 76.5
- C-Cl: [CH2]CC=NC + chlorine atom, [Cl]; 84.4
- C-H: [CH2]N=CCCCl + hydrogen atom, [H]; 88.1
- C-H: CN=[C]CCCl + hydrogen atom, [H]; 95.6
- C-H: CN=C[CH]CCl + hydrogen atom, [H]; 87.4
- C-H: CN=CC[CH]Cl + hydrogen atom, [H]; 97.5

## NC(Cl)C(=O)NCF

- C-N: amino radical, [NH2] + O=C([CH]Cl)NCF; 82.7
- C-Cl: N[CH]C(=O)NCF + chlorine atom, [Cl]; 67.4
- C-C: N[CH]Cl + O=[C]NCF; 82.7
- C-N: NC(Cl)[C]=O + [NH]CF; 97.9
- C-N: [NH]C(=O)C(N)Cl + [CH2]F; 101.5
- C-F: [CH2]NC(=O)C(N)Cl + fluorine atom, [F]; 108.6
- N-H: [NH]C(Cl)C(=O)NCF + hydrogen atom, [H]; 104.5
- C-H: N[C](Cl)C(=O)NCF + hydrogen atom, [H]; 83.2
- N-H: NC(Cl)C(=O)[N]CF + hydrogen atom, [H]; 109.4
- C-H: NC(Cl)C(=O)N[CH]F + hydrogen atom, [H]; 98.8

## C1CCC2NCNC2C1

- C-H: [CH]1CCC2NCNC2C1 + hydrogen atom, [H]; 97.8
- C-H: [CH]1CCCC2NCNC12 + hydrogen atom, [H]; 98.1
- C-H: C1CCC2NCN[C]2C1 + hydrogen atom, [H]; 91.0
- N-H: C1CCC2NC[N]C2C1 + hydrogen atom, [H]; 91.6
- C-H: [CH]1NC2CCCCC2N1 + hydrogen atom, [H]; 88.7